Calculated reaction enthalpies from bond strengths (gas phase, 298.15 K, bond dissociation enthalpies in kJ/mol, ±1.9 kJ/mol):

FC(F)c1ccn[nH]1 + water (O) -> OC(F)F + c1cn[nH]c1; broken C-C in FC(F)c1ccn[nH]1 466.8, O-H in water (O) 496.4; formed C-O in OC(F)F 468.1, C-H in c1cn[nH]c1 500.7; ΔH 963.2 - 968.8 = -5.6 kJ/mol

Fc1cc[nH]n1 + hydrogen ([H][H]) -> c1cn[nH]c1 + hydrogen fluoride (F); broken C-F in Fc1cc[nH]n1 541.7, H-H in hydrogen ([H][H]) 435.4; formed C-H in c1cn[nH]c1 491.5, F-H in hydrogen fluoride (F) 570.3; ΔH 977.1 - 1061.8 = -84.7 kJ/mol